Distorted molecules: calculated positions (Å), displacements from the relaxed shape (Å), forces (eV/Å, ±0.009) and work on the way back, half of force times distance (eV); atoms in the order of the SMILES, hydrogens last

**N#C[C@](N)(CCCO)[C@H]1CO1**

N1: at (0.629, -2.235, 1.285); moved by (0.031, -0.080, 0.032); force (-4.242, 6.846, -6.366); work (0.441)
C2: at (0.084, -1.366, 0.481); moved by (-0.028, 0.006, -0.072); force (4.570, -7.900, 7.538); work (0.359)
C3: at (-0.415, -0.339, -0.386); moved by (0.000, 0.003, -0.010); force (-1.779, 1.942, -0.007); work (-0.003)
N4: at (0.387, -0.268, -1.565); moved by (0.025, -0.007, 0.040); force (-12.968, -4.167, -4.117); work (0.230)
C5: at (-0.505, 1.011, 0.446); moved by (-0.052, -0.005, 0.094); force (7.649, 0.739, -6.952); work (0.527)
C6: at (0.800, 1.366, 1.276); moved by (0.063, -0.033, 0.045); force (-2.348, 1.659, -2.190); work (0.151)
C7: at (2.072, 1.623, 0.458); moved by (0.001, 0.014, -0.079); force (1.690, -1.198, 3.901); work (0.162)
O8: at (2.588, 0.313, 0.045); moved by (-0.061, -0.095, 0.009); force (0.402, 5.189, -4.686); work (0.280)
C9: at (-1.861, -0.620, -0.815); moved by (-0.026, 0.069, -0.036); force (4.633, -5.777, 6.059); work (0.369)
C10: at (-2.350, -1.974, -0.646); moved by (0.028, 0.070, 0.074); force (-0.435, -3.885, -3.069); work (0.256)
O11: at (-2.641, -1.104, 0.324); moved by (0.079, -0.046, 0.060); force (-0.708, 2.117, 1.310); work (0.037)
H12: at (0.128, -1.135, -2.173); moved by (-0.181, 0.007, -0.071); force (1.514, 2.327, 1.450); work (0.180)
H13: at (1.198, -0.065, -1.410); moved by (-0.140, 0.034, -0.036); force (11.711, 2.099, 1.775); work (0.816)
H14: at (-0.646, 1.846, -0.439); moved by (-0.038, 0.079, -0.014); force (0.532, -1.840, 2.049); work (0.097)
H15: at (-1.308, 1.068, 0.943); moved by (0.033, 0.062, -0.044); force (-5.934, -0.051, 4.257); work (0.193)
H16: at (0.895, 0.708, 2.106); moved by (0.033, 0.049, 0.080); force (0.467, -0.573, 0.567); work (-0.016)
H17: at (0.418, 2.319, 1.619); moved by (-0.063, -0.018, -0.111); force (0.598, 0.511, 0.813); work (0.069)
H18: at (1.951, 2.251, -0.387); moved by (-0.005, -0.007, -0.057); force (-0.190, 0.296, -0.788); work (-0.022)
H19: at (2.842, 2.194, 1.261); moved by (0.077, 0.101, 0.034); force (-1.634, -1.528, -2.310); work (0.179)
H20: at (2.530, -0.203, 0.749); moved by (-0.163, 0.029, -0.004); force (-0.306, -3.612, 4.724); work (0.037)
H21: at (-2.298, -0.027, -1.392); moved by (-0.060, -0.038, 0.112); force (-3.502, 5.121, -4.740); work (0.258)
H22: at (-1.701, -2.869, -0.385); moved by (0.058, -0.018, -0.036); force (-0.517, 1.355, -0.303); work (0.022)
H23: at (-3.185, -2.279, -1.357); moved by (-0.001, 0.040, 0.029); force (0.796, 0.328, 1.081); work (-0.022)

Sum of the work: 4.599 eV. Energy above the relaxed shape: 4.515 eV

**COCc1cc([SiH3])no1**

C1: at (-0.707, -2.268, 2.510); moved by (0.005, 0.019, -0.071); force (-1.037, -1.208, 3.774); work (0.148)
O2: at (-0.546, -1.280, 1.641); moved by (-0.019, -0.069, -0.046); force (-0.001, 3.904, 0.277); work (0.141)
C3: at (0.096, -1.618, 0.495); moved by (0.011, 0.019, -0.003); force (-0.866, -0.626, -0.029); work (0.011)
C4: at (0.245, -0.463, -0.360); moved by (-0.009, -0.012, 0.020); force (0.182, 2.365, -2.417); work (0.039)
C5: at (-0.090, 0.889, -0.300); moved by (-0.027, 0.032, -0.061); force (-0.967, -1.243, 3.832); work (0.124)
C6: at (0.389, 1.445, -1.489); moved by (0.008, -0.004, -0.028); force (0.434, -0.737, -1.085); work (-0.018)
Si7: at (0.347, 3.188, -2.070); moved by (0.047, -0.030, -0.021); force (-1.040, 0.322, -1.105); work (0.018)
N8: at (0.924, 0.521, -2.291); moved by (0.007, -0.028, -0.037); force (-0.305, -0.029, 1.000); work (0.019)
O9: at (0.834, -0.706, -1.574); moved by (-0.004, -0.035, -0.007); force (-0.371, 0.748, 0.678); work (0.015)
H10: at (-1.344, -3.004, 2.070); moved by (0.011, 0.052, -0.074); force (-0.645, -0.967, 0.048); work (0.030)
H11: at (-1.166, -1.873, 3.495); moved by (0.021, 0.012, 0.025); force (0.338, -0.443, -1.789); work (0.021)
H12: at (0.194, -2.756, 2.880); moved by (-0.051, -0.018, 0.026); force (0.563, -0.055, -0.424); work (0.019)
H13: at (-0.488, -2.395, 0.064); moved by (0.040, -0.004, 0.075); force (-0.555, -0.769, -1.269); work (0.057)
H14: at (1.011, -2.069, 0.707); moved by (-0.053, 0.021, 0.008); force (2.042, -0.607, 0.296); work (0.059)
H15: at (-0.592, 1.347, 0.681); moved by (-0.057, 0.027, 0.074); force (1.266, -0.879, -2.716); work (0.148)
H16: at (0.923, 4.051, -1.102); moved by (0.007, -0.037, -0.070); force (0.510, 0.596, 0.866); work (0.040)
H17: at (1.053, 3.358, -3.346); moved by (0.035, 0.032, -0.019); force (0.061, -0.164, -0.022); work (0.001)
H18: at (-1.077, 3.626, -2.259); moved by (0.034, 0.014, -0.044); force (0.391, -0.211, 0.085); work (-0.003)

Sum of the work: 0.870 eV. Energy above the relaxed shape: 0.879 eV

**NC/C=C\C=C\c1ccc(N)cc1**

N1: at (-4.000, -2.875, -1.259); moved by (0.033, 0.026, -0.134); force (-5.040, 0.381, 7.300); work (0.567)
C2: at (-2.713, -2.791, -1.526); moved by (-0.065, -0.060, 0.049); force (6.386, 5.145, -4.433); work (0.471)
C3: at (-1.602, -3.342, -0.695); moved by (0.025, 0.001, -0.031); force (-18.125, -10.240, -11.618); work (0.052)
C4: at (-0.826, -2.821, -0.112); moved by (-0.184, -0.118, -0.104); force (23.092, 15.214, 16.174); work (3.863)
C5: at (-0.291, -1.176, -0.020); moved by (0.044, 0.113, 0.056); force (-6.871, -6.185, -4.468); work (0.626)
C6: at (0.650, -0.681, 0.604); moved by (-0.045, 0.063, 0.005); force (7.007, -2.990, 5.087); work (0.239)
C7: at (1.145, 0.587, 0.702); moved by (0.041, -0.070, 0.102); force (-4.708, 6.367, -4.614); work (0.555)
C8: at (2.242, 1.050, 1.290); moved by (-0.010, 0.018, -0.013); force (1.891, -6.436, 3.058); work (0.087)
C9: at (2.628, 2.281, 1.362); moved by (-0.070, -0.064, 0.034); force (4.000, 7.172, 1.031); work (0.352)
C10: at (2.025, 3.365, 0.699); moved by (0.024, 0.027, 0.058); force (0.962, -1.143, 0.047); work (0.003)
N11: at (2.434, 4.695, 0.771); moved by (0.026, 0.023, 0.069); force (-0.940, 1.966, -2.717); work (0.083)
C12: at (1.049, 2.986, -0.138); moved by (0.205, 0.007, -0.079); force (-7.057, -0.240, -2.097); work (0.641)
C13: at (0.348, 1.718, -0.087); moved by (-0.060, 0.052, -0.009); force (3.524, -1.616, 1.088); work (0.153)
H14: at (-4.225, -3.829, -1.092); moved by (0.038, 0.057, -0.004); force (-0.645, -1.346, -0.480); work (0.050)
H15: at (-4.054, -2.620, -0.069); moved by (0.068, -0.063, 0.109); force (-0.258, -0.242, -4.057); work (0.222)
H16: at (-2.487, -1.552, -1.770); moved by (-0.019, 0.113, -0.066); force (-0.236, -3.158, 0.916); work (0.206)
H17: at (-2.558, -3.161, -2.535); moved by (0.014, 0.019, 0.032); force (0.115, -0.355, -0.409); work (0.009)
H18: at (-1.756, -4.342, -0.466); moved by (-0.028, 0.070, 0.040); force (-0.261, -2.284, -0.029); work (0.077)
H19: at (0.051, -3.220, 0.687); moved by (0.051, 0.070, 0.048); force (-2.666, 0.013, -2.175); work (0.120)
H20: at (-0.742, -0.584, -0.732); moved by (0.216, 0.076, -0.033); force (-1.655, 1.288, -1.202); work (0.110)
H21: at (1.391, -1.413, 1.090); moved by (0.084, -0.008, -0.116); force (-1.242, 0.588, 0.027); work (0.056)
H22: at (2.837, 0.235, 1.893); moved by (0.027, -0.040, 0.052); force (-0.883, 1.633, -1.193); work (0.076)
H23: at (3.583, 2.630, 1.874); moved by (-0.006, 0.025, -0.010); force (-1.212, -1.094, -0.219); work (0.009)
H24: at (2.186, 5.307, -0.160); moved by (0.087, 0.073, -0.086); force (0.465, -2.322, 3.059); work (0.196)
H25: at (3.420, 4.691, 0.788); moved by (0.030, -0.109, -0.089); force (1.353, 0.389, 0.386); work (0.018)
H26: at (0.374, 3.816, -0.624); moved by (0.089, 0.076, -0.035); force (1.693, -1.387, 0.494); work (-0.014)
H27: at (-0.538, 1.414, -0.731); moved by (-0.047, -0.013, -0.101); force (1.313, 0.881, 1.040); work (0.089)

Sum of the work: 8.915 eV. Energy above the relaxed shape: 8.730 eV